Enthalpies of homolysis of CN(C)c1cccc(C(F)(F)F)n1, calculated (isolated molecules, 298.15 K, ±2 kJ/mol)

{"bond": "C-N", "radicals_formed": "methyl radical ([CH3]) + C[N]c1cccc(C(F)(F)F)n1", "enthalpy_of_homolysis_kj_per_mol": 318}
{"bond": "C-H", "radicals_formed": "[CH2]N(C)c1cccc(C(F)(F)F)n1 + hydrogen atom ([H])", "enthalpy_of_homolysis_kj_per_mol": 380}
{"bond": "C-N", "radicals_formed": "C[N]C + FC(F)(F)c1ccc[c]n1", "enthalpy_of_homolysis_kj_per_mol": 411}
{"bond": "C-C", "radicals_formed": "CN(C)c1ccc[c]n1 + F[C](F)F", "enthalpy_of_homolysis_kj_per_mol": 439}
{"bond": "C-H", "radicals_formed": "CN(C)c1[c]ccc(C(F)(F)F)n1 + hydrogen atom ([H])", "enthalpy_of_homolysis_kj_per_mol": 467}
{"bond": "C-H", "radicals_formed": "CN(C)c1c[c]cc(C(F)(F)F)n1 + hydrogen atom ([H])", "enthalpy_of_homolysis_kj_per_mol": 470}
{"bond": "C-H", "radicals_formed": "CN(C)c1cc[c]c(C(F)(F)F)n1 + hydrogen atom ([H])", "enthalpy_of_homolysis_kj_per_mol": 484}
{"bond": "C-F", "radicals_formed": "CN(C)c1cccc([C](F)F)n1 + fluorine atom ([F])", "enthalpy_of_homolysis_kj_per_mol": 501}